# Electron affinities of radicals (computed, isolated molecules, 298.15 K, machine-learned potential, ±0.5 kcal/mol)

radical	anion	electron affinity (kcal/mol)
CC(C)(C)c1ccnc(C[NH])n1	CC(C)(C)c1ccnc(C[NH-])n1	23.2